# Conformers, calculated (gas phase, atoms numbered as in the SMILES, hydrogens last, ±0.1 kcal/mol)

## C(=N/C1CCNCC1)/[C@H]1N[C@@H]2CCCN[C@@H]2CS1

conformer,shape,relative energy (kcal/mol)
1,C1-N2-C3-C4 -103°; N2-C1-C9-N10 151°,0.00
2,C1-N2-C3-C4 -123°; N2-C1-C9-N10 -57°,0.79
3,C1-N2-C3-C4 -123°; N2-C1-C9-N10 -57°,1.24
4,C1-N2-C3-C4 113°; N2-C1-C9-N10 160°,2.24

## C(=N\C1CCNCC1)/[C@H]1N[C@H]2CCCN[C@H]2CS1

conformer,shape,relative energy (kcal/mol)
1,C1-N2-C3-C4 -125°; N2-C1-C9-N10 -19°; hydrogen bond N10-H···N2 2.13 Å,0.00
2,C1-N2-C3-C4 -130°; N2-C1-C9-N10 -20°; hydrogen bond N10-H···N2 2.13 Å,0.04
3,C1-N2-C3-C4 1°; N2-C1-C9-N10 -18°; hydrogen bond N10-H···N2 2.13 Å,2.02
4,C1-N2-C3-C4 121°; N2-C1-C9-N10 136°,4.31

## C(=N/[C@H]1CCNCC[C@H]2CCC[C@H]21)/c1ccno1

conformer,shape,relative energy (kcal/mol)
1,C1-N2-C3-C4 144°; N2-C1-C14-C15 15°,0.00
2,C1-N2-C3-C4 143°; N2-C1-C14-C15 20°,2.02
3,C1-N2-C3-C4 147°; N2-C1-C14-C15 13°,2.86
4,C1-N2-C3-C4 149°; N2-C1-C14-C15 -176°,3.18
5,C1-N2-C3-C4 88°; N2-C1-C14-C15 -17°; hydrogen bond N6-H···N2 2.29 Å,3.43

## C(=N/[C@H]1CCNCC[C@H]2CCC[C@@H]21)/c1ccno1

conformer,shape,relative energy (kcal/mol)
1,C1-N2-C3-C4 92°; N2-C1-C14-C15 -20°,0.00
2,C1-N2-C3-C4 95°; N2-C1-C14-C15 -22°,0.06
3,C1-N2-C3-C4 127°; N2-C1-C14-C15 176°,0.42
4,C1-N2-C3-C4 94°; N2-C1-C14-C15 174°,0.68
5,C1-N2-C3-C4 101°; N2-C1-C14-C15 -20°,0.98

## C(=N/[C@H]1CCNCC[C@@H]2CCC[C@@H]21)/c1ccno1

conformer,shape,relative energy (kcal/mol)
1,C1-N2-C3-C4 92°; N2-C1-C14-C15 -19°,0.00
2,C1-N2-C3-C4 93°; N2-C1-C14-C15 172°,0.22
3,C1-N2-C3-C4 88°; N2-C1-C14-C15 173°,0.86
4,C1-N2-C3-C4 105°; N2-C1-C14-C15 174°,1.56
5,C1-N2-C3-C4 91°; N2-C1-C14-C15 -18°,1.95

## C(=N/[C@H]1CCNCCN1)/c1ccccc1

conformer,shape,relative energy (kcal/mol)
1,C1-N2-C3-C4 142°; N2-C1-C10-C11 -147°,0.00
2,C1-N2-C3-C4 101°; N2-C1-C10-C11 -35°,1.60
3,C1-N2-C3-C4 110°; N2-C1-C10-C11 140°,1.67
4,C1-N2-C3-C4 138°; N2-C1-C10-C11 -146°,2.42
5,C1-N2-C3-C4 130°; N2-C1-C10-C11 45°,2.45